# Bonds broken and formed, calculated (gas phase, 298.15 K, bond dissociation enthalpies in kJ/mol, ±1.9 kJ/mol)

O=C1CNC(=O)N1 + ammonia (N) -> NC1NC(=O)NC1=O + hydrogen ([H][H]): ΔH 58 kJ/mol
  broken: C-H in O=C1CNC(=O)N1 355, N-H in ammonia (N) 449
  formed: C-N in NC1NC(=O)NC1=O 311, H-H in hydrogen ([H][H]) 435